Heats of reaction, calculated (isolated molecules, 298.15 K, from a machine-learned potential, ±0.9 kcal/mol):

reaction	type	heat of reaction (kcal/mol)
N#Cc1ccc(C(Br)C(Br)C=Cc2cccs2)cc1 -> N#Cc1ccc(C=CC=Cc2cccs2)cc1 + BrBr (bromine)	reverse of the addition of bromine to the C=C bond	19.5
N#Cc1ccc(C=CCCc2cccs2)cc1 -> N#Cc1ccc(C=CC=Cc2cccs2)cc1 + [H][H] (hydrogen)	reverse of the hydrogenation of the C=C bond	19.9